A distorted molecule: calculated forces (hartree/bohr, ±0.00018) and positions (bohr); atoms in the order of the SMILES, hydrogens last

## C=C[C@H](S)O/C=C\Cl

Energy above the relaxed shape: 0.1941 hartree

15
forces, positions
C -0.1778 0.0863 -0.1386 -0.673 -0.270 -3.677
C 0.2520 -0.1196 0.0445 1.114 -1.083 -2.589
C -0.0365 -0.0125 0.0743 2.250 -0.219 -0.276
S 0.0184 0.0281 0.0416 2.929 -3.267 1.348
O 0.2656 0.0710 -0.1293 0.276 1.467 1.137
C 0.0688 -0.3236 -0.0766 -1.522 0.517 2.033
C -0.2898 0.2246 0.1590 -2.994 1.786 2.990
Cl 0.0059 -0.0158 0.0038 -2.812 5.205 2.757
H -0.0041 -0.0012 0.0009 -1.800 1.255 -2.916
H -0.0085 -0.0031 0.0180 -0.954 -0.717 -5.700
H -0.0581 0.0471 0.0261 2.784 -2.680 -3.607
H -0.0017 0.0160 -0.0148 4.042 0.712 -0.103
H -0.0205 -0.0185 -0.0353 4.173 -2.158 3.552
H -0.0170 0.0381 0.0190 -1.544 -1.683 1.716
H 0.0033 -0.0168 0.0073 -4.918 1.519 3.560